# Conformers of O=C(O)[C@@H]1CCCCCC[C@H]1/N=N/c1nnsn1, calculated (gas phase, atoms numbered as in the SMILES, hydrogens last, machine-learned potential, ±0.1 kcal/mol)

conformer: shape | energy above the lowest (kcal/mol)
1: O1-C2-O3-H19 1°; O1-C2-C4-C5 96°; C10-C11-N12-N13 134°; N12-N13-C14-N15 151° | 0.00
2: O1-C2-O3-H19 -1°; O1-C2-C4-C5 108°; C10-C11-N12-N13 -88°; N12-N13-C14-N15 -33° | 0.94
3: O1-C2-O3-H19 0°; O1-C2-C4-C5 101°; C10-C11-N12-N13 -94°; N12-N13-C14-N15 147° | 0.96
4: O1-C2-O3-H19 1°; O1-C2-C4-C5 91°; C10-C11-N12-N13 -100°; N12-N13-C14-N15 36° | 1.41
5: O1-C2-O3-H19 -1°; O1-C2-C4-C5 -89°; C10-C11-N12-N13 -101°; N12-N13-C14-N15 38° | 2.46